Proton affinities, computed (gas phase, 298.15 K, ±2 kJ/mol):

NCc1nnsn1

ion formed: atom | proton affinity (kJ/mol)
[NH3+]Cc1nnsn1: N | 887.2
NCc1nsn[nH+]1: N | 871.2
NCc1nns[nH+]1: N | 829.9
NCc1n[nH+]sn1: N | 804.7

NCc1nsc(Cl)c1C(=O)NC1CCc2cnncc2S1

NCc1nsc(Cl)c1C(=O)NC1CCc2c[nH+]ncc2S1: N | 966.9
NCc1nsc(Cl)c1C(=O)NC1CCc2cn[nH+]cc2S1: N | 950.1
[NH3+]Cc1nsc(Cl)c1C(=O)NC1CCc2cnncc2S1: N | 945.5
NCc1[nH+]sc(Cl)c1C(=O)NC1CCc2cnncc2S1: N | 886.4
NCc1nsc(Cl)c1C(=O)NC1CCc2cnncc2[SH+]1: S | 822.3

NCc1nsnc1CO

[NH3+]Cc1nsnc1CO: N | 926.4
NCc1[nH+]snc1CO: N | 884.9
NCc1ns[nH+]c1CO: N | 878.5

NCc1occ(N)c1C=CC12CCCCC1COCN2

Nc1coc(C[NH3+])c1C=CC12CCCCC1COCN2: N | 983.5
NCc1occ(N)c1C=CC12CCCCC1COC[NH2+]2: N | 973.1
NCc1occ([NH3+])c1C=CC12CCCCC1COCN2: N | 895.7